Geometry, computed (isolated molecules, Å, at the energy minimum):

C#Cc1ccnc(S(C)(=O)=O)n1, C7H6N2O2S

18
C#Cc1ccnc(S(C)(=O)=O)n1 C7H6N2O2S
C -0.5002 -0.2510 3.8173
C -0.4622 0.1453 2.6796
C -0.4254 0.6447 1.3390
C -0.8181 1.9469 1.0460
C -0.7501 2.3456 -0.2821
N -0.3285 1.5326 -1.2494
C 0.0195 0.3174 -0.8455
S 0.5878 -0.7515 -2.1773
C 0.9739 -2.2621 -1.3580
O 1.7994 -0.1835 -2.6820
O -0.5284 -0.9728 -3.0434
N 0.0029 -0.1902 0.3753
H -0.5308 -0.6108 4.8163
H -1.1605 2.6118 1.8232
H -1.0398 3.3437 -0.5819
H 1.3310 -2.9105 -2.1556
H 1.7512 -2.0886 -0.6219
H 0.0783 -2.6671 -0.8996

Rotational constants (GHz): 1.643, 0.569, 0.462

C#Cc1nccc(C2CC2)n1, C9H8N2

19
C#Cc1nccc(C2CC2)n1 C9H8N2
C 1.5814 3.0808 -2.2181
C 1.3243 1.9636 -1.8470
C 1.0190 0.6314 -1.3962
N 1.5629 -0.3741 -2.0889
C 1.2636 -1.5964 -1.6453
C 0.4503 -1.8180 -0.5483
C -0.0642 -0.6976 0.1025
C -0.9368 -0.8226 1.2826
C -2.0368 0.1949 1.4826
C -0.8394 0.2258 2.3676
N 0.2235 0.5352 -0.3274
H 1.8097 4.0643 -2.5456
H 1.6966 -2.4222 -2.1947
H 0.2233 -2.8173 -0.2083
H -1.1405 -1.8365 1.5941
H -2.1071 0.9607 0.7258
H -2.9689 -0.1687 1.8860
H -0.9396 -0.1154 3.3861
H -0.1213 1.0121 2.1926

Rotational constants (GHz): 1.869, 0.864, 0.619

C#Cc1nccc(C=O)n1, C7H4N2O

14
C#Cc1nccc(C=O)n1 C7H4N2O
C -3.5098 -0.3319 1.1273
C -2.3742 -0.0834 0.8113
C -1.0209 0.2120 0.4325
N -0.5786 1.4499 0.6851
C 0.6788 1.7116 0.3268
C 1.4950 0.7663 -0.2753
C 0.9283 -0.4825 -0.4858
C 1.6970 -1.5932 -1.1247
O 2.8390 -1.4691 -1.4938
N -0.3243 -0.7775 -0.1391
H -4.5112 -0.5505 1.4043
H 1.0337 2.7126 0.5323
H 2.5132 0.9680 -0.5702
H 1.1339 -2.5322 -1.2305

Rotational constants (GHz): 3.196, 0.891, 0.697

C#Cc1nccc(N(C)C)n1, C8H9N3

20
C#Cc1nccc(N(C)C)n1 C8H9N3
C 4.1761 -0.7789 -1.2605
C 2.9799 -0.8536 -1.1349
C 1.5494 -0.9389 -0.9834
N 0.9262 -1.8510 -1.7292
C -0.4038 -1.8843 -1.5646
C -1.0905 -1.0616 -0.7015
C -0.3234 -0.1448 0.0481
N -0.8789 0.6980 0.9559
C -2.3180 0.8441 1.0003
C -0.0694 1.7601 1.5266
N 1.0060 -0.0846 -0.1137
H 5.2294 -0.7153 -1.3745
H -0.9373 -2.6107 -2.1642
H -2.1625 -1.1285 -0.6179
H -2.5714 1.5145 1.8156
H -2.7995 -0.1134 1.1916
H -2.7212 1.2590 0.0717
H -0.5666 2.1266 2.4209
H 0.9094 1.3743 1.7869
H 0.0660 2.5891 0.8270

Rotational constants (GHz): 2.131, 0.795, 0.584

C=Cc1ccnc(C)n1, C7H8N2

17
C=Cc1ccnc(C)n1 C7H8N2
C -0.1090 -0.4210 2.9054
C -0.5500 0.5452 2.0971
C -0.3738 0.5252 0.6393
C -0.8586 1.5642 -0.1493
C -0.6521 1.4674 -1.5157
N -0.0213 0.4370 -2.0761
C 0.4113 -0.5153 -1.2362
C 1.1498 -1.6661 -1.8431
N 0.2630 -0.5176 0.0882
H 0.4089 -1.2776 2.4995
H -0.2623 -0.3645 3.9724
H -1.0693 1.4053 2.5010
H -1.3747 2.4070 0.2859
H -1.0037 2.2391 -2.1887
H 0.7949 -1.8485 -2.8530
H 2.2121 -1.4257 -1.8976
H 1.0348 -2.5543 -1.2292

Rotational constants (GHz): 2.961, 1.394, 0.953

C=Cc1ccnc(C=O)n1, C7H6N2O

16
C=Cc1ccnc(C=O)n1 C7H6N2O
C -0.1343 -2.1244 -1.8631
C 0.6470 -1.7884 -0.8345
C 0.4511 -0.5751 -0.0339
C 1.2976 -0.2725 1.0288
C 1.0482 0.8931 1.7408
N 0.0449 1.7143 1.4416
C -0.7068 1.3335 0.4063
C -1.8602 2.2095 0.0059
O -2.1467 3.2414 0.5531
N -0.5653 0.2454 -0.3432
H 0.0466 -3.0294 -2.4226
H -0.9637 -1.4950 -2.1510
H 1.4775 -2.4194 -0.5447
H 2.1192 -0.9236 1.2895
H 1.6725 1.1782 2.5778
H -2.4277 1.8124 -0.8508

Rotational constants (GHz): 2.600, 0.980, 0.712